## Effects of one substituent (computed, gas phase, 298.15 K, ±0.5 kcal/mol)

### Bond dissociation enthalpy

substituent: molecule; product; bond dissociation enthalpy (kcal/mol)
- dimethylamino: CN(C)C(O)C(=O)OCN; CN(C)C(O)C(=O)O[CH]N + [H]; 97.0
- chloro: NCOC(=O)C(O)Cl; N[CH]OC(=O)C(O)Cl + [H]; 97.4
- formyl: NCOC(=O)C(O)C=O; N[CH]OC(=O)C(O)C=O + [H]; 97.4
- acetyl: CC(=O)C(O)C(=O)OCN; CC(=O)C(O)C(=O)O[CH]N + [H]; 97.5
- nitro: NCOC(=O)C(O)[N+](=O)[O-]; N[CH]OC(=O)C(O)[N+](=O)[O-] + [H]; 97.8

- methylthio: CSC(O)C(=O)OCN; CSC([O])C(=O)OCN + [H]; 106.9
- bromo: NCOC(=O)C(O)Br; NCOC(=O)C([O])Br + [H]; 110.4
- hydroxymethyl: NCOC(=O)C(O)CO; NCOC(=O)C([O])CO + [H]; 112.0
- cyano: N#CC(O)C(=O)OCN; N#CC([O])C(=O)OCN + [H]; 112.2
- carboxy: NCOC(=O)C(O)C(=O)O; NCOC(=O)C([O])C(=O)O + [H]; 112.8

### Deprotonation enthalpy

substituent: molecule; product; deprotonation enthalpy (kcal/mol)
- methylsulfonyl: CN(C)C(=O)CCC(=O)S(C)(=O)=O; CN(C)C(=O)C[CH-]C(=O)S(C)(=O)=O; 338.6
- bromo: CN(C)C(=O)CCC(=O)Br; CN(C)C(=O)C[CH-]C(=O)Br; 339.5
- H: CN(C)C(=O)CCC=O; CN(C)C(=O)C[CH-]C=O; 353.4
- methyl: CC(=O)CCC(=O)N(C)C; CC(=O)[CH-]CC(=O)N(C)C; 356.7
- amino: CN(C)C(=O)CCC(N)=O; CN(C)C(=O)C[CH-]C(N)=O; 365.8